Effects of one substituent (computed, isolated molecules, 298.15 K, ±3 kJ/mol)

**Bond dissociation enthalpy**

substituent: molecule | product | bond dissociation enthalpy (kJ/mol)
- vinyl: C=CCC(N)CC(C)(C)C | C=C[CH]C(N)CC(C)(C)C + [H] | 361
- hydroxy: CC(C)(C)CC(N)CO | CC(C)(C)CC(N)[CH]O + [H] | 392
- aminomethyl: CC(C)(C)CC(N)CCN | CC(C)(C)CC(N)[CH]CN + [H] | 413
- isopropyl: CC(C)CC(N)CC(C)(C)C | CC(C)[CH]C(N)CC(C)(C)C + [H] | 413
- methyl: CCC(N)CC(C)(C)C | C[CH]C(N)CC(C)(C)C + [H] | 414

**Deprotonation enthalpy**

substituent: molecule | product | deprotonation enthalpy (kJ/mol)
- methylthio: CSC(O)CC(=O)CN(C)C | CSC(O)[CH-]C(=O)CN(C)C | 1457
- 4-chlorophenyl: CN(C)CC(=O)CC(O)c1ccc(Cl)cc1 | CN(C)CC(=O)[CH-]C(O)c1ccc(Cl)cc1 | 1463
- hydroxy: CN(C)CC(=O)CC(O)O | CN(C)CC(=O)[CH-]C(O)O | 1468
- aminomethyl: CN(C)CC(=O)CC(O)CN | CN(C)CC(=O)[CH-]C(O)CN | 1471
- H: CN(C)CC(=O)CCO | CN(C)CC(=O)[CH-]CO | 1489

**Loss of water**

substituent: molecule | product | reaction enthalpy (kJ/mol)
- propynyl: CC#CCC(O)S(C)(=O)=O | CC#CC=CS(C)(=O)=O + O | 43
- 4-(trifluoromethyl)phenyl: CS(=O)(=O)C(O)Cc1ccc(C(F)(F)F)cc1 | CS(=O)(=O)C=Cc1ccc(C(F)(F)F)cc1 + O | 46
- tert-butyl: CC(C)(C)CC(O)S(C)(=O)=O | CC(C)(C)C=CS(C)(=O)=O + O | 46
- H: CC(O)S(C)(=O)=O | C=CS(C)(=O)=O + O | 67
- acetyl: CC(=O)CC(O)S(C)(=O)=O | CC(=O)C=CS(C)(=O)=O + O | 69